## Electron affinities of radicals, computed (gas phase, 298.15 K, from a machine-learned potential, ±2 kJ/mol)

radical: anion; electron affinity (kJ/mol)
CC[C](CN)C(=O)NCC(C)=O: CC[C-](CN)C(=O)NCC(C)=O; 164
CCC(CN)C(=O)N[CH]C(C)=O: CCC(CN)C(=O)N[CH-]C(C)=O; 180
CC(=O)[CH]CCCCC(F)(F)F: CC(=O)[CH-]CCCCC(F)(F)F; 207
[CH2]C(=O)CCCCCC(F)(F)F: [CH2-]C(=O)CCCCCC(F)(F)F; 211
CC(C)c1nc([S])co1: CC(C)c1nc([S-])co1; 213
[CH2]C(=O)CNC(=O)C(CC)CN: [CH2-]C(=O)CNC(=O)C(CC)CN; 223
COCOC(=O)[C](O)C(N)=O: COCOC(=O)[C-](O)C(N)=O; 231
NC(=O)CNC(=O)[C](CS)C(F)(F)F: NC(=O)CNC(=O)[C-](CS)C(F)(F)F; 290
[C]#CCC=CCCc1ccccc1: [C-]#CCC=CCCc1ccccc1; 295
[CH2]C(=O)Oc1ccnc([N+](=O)[O-])n1: [CH2-]C(=O)Oc1ccnc([N+](=O)[O-])n1; 297
COCOC(=O)C([O])C(N)=O: COCOC(=O)C([O-])C(N)=O; 303
CCC(CN)C(=O)[N]CC(C)=O: CCC(CN)C(=O)[N-]CC(C)=O; 305
S=C([N]C1CCC1)NCCl: S=C([N-]C1CCC1)NCCl; 309
NC(=O)CNC(=O)C(C[S])C(F)(F)F: NC(=O)CNC(=O)C(C[S-])C(F)(F)F; 319
[NH]C(=O)CNC(=O)C(CS)C(F)(F)F: [NH-]C(=O)CNC(=O)C(CS)C(F)(F)F; 354
COCOC(=O)C(O)C([NH])=O: COCOC(=O)C(O)C([NH-])=O; 356
NC(=O)C[N]C(=O)C(CS)C(F)(F)F: NC(=O)C[N-]C(=O)C(CS)C(F)(F)F; 390